**Computed electron affinities of radicals (isolated molecules, 298.15 K, machine-learned potential, ±1.8 kJ/mol)**

radical	anion	electron affinity (kJ/mol)
C=C[CH]C(=O)CCl	C=C[CH-]C(=O)CCl	210
C=CCC(=O)[CH]Cl	C=CCC(=O)[CH-]Cl	202